**Reaction enthalpies from bond strengths, computed (isolated molecules, 298.15 K, bond dissociation enthalpies in kJ/mol, machine-learned potential, ±3 kJ/mol)**

O=C(OCS)C(O)c1ccccc1 + hydrogen fluoride, F -> fluorobenzene, Fc1ccccc1 + O=C(CO)OCS; broken C-C in O=C(OCS)C(O)c1ccccc1 365.1, F-H in hydrogen fluoride, F 570.3; formed C-F in fluorobenzene, Fc1ccccc1 529.5, C-H in O=C(CO)OCS 353.0; ΔH 935.4 - 882.5 = 52.9 kJ/mol

O=C(OC[N+](=O)[O-])C(O)Cc1ccccc1 + hydrogen bromide, Br -> bromobenzene, Brc1ccccc1 + CC(O)C(=O)OC[N+](=O)[O-]; broken C-C in O=C(OC[N+](=O)[O-])C(O)Cc1ccccc1 439.5, Br-H in hydrogen bromide, Br 364.7; formed C-Br in bromobenzene, Brc1ccccc1 343.3, C-H in CC(O)C(=O)OC[N+](=O)[O-] 432.6; ΔH 804.2 - 775.9 = 28.3 kJ/mol